Geometry (computed, gas phase, Å, at the energy minimum)

O=C(CF)Nc1cccc(-c2ccccc2)c1, C14H12FNO

29
C14H12FNO
C -0.705 0.694 3.741
H -0.877 1.674 4.163
H -1.449 -2.802 0.353
C 0.107 0.096 -0.484
H -0.406 -1.322 -3.526
C -0.301 -1.658 4.023
C -0.452 -0.899 0.324
C -0.279 -1.819 2.643
C 0.117 -0.058 -1.867
C -0.515 -0.401 4.577
C -0.971 -2.192 -1.646
N 0.667 0.902 -2.738
O 1.265 2.617 -1.327
C -0.471 -0.726 1.794
H -0.531 -0.275 5.650
H 1.124 3.856 -3.667
H 0.663 0.673 -3.718
C -0.682 0.533 2.361
H -0.846 1.387 1.718
H 0.547 0.976 -0.045
H -0.141 -2.513 4.665
H 2.729 3.103 -3.509
H -0.089 -2.796 2.220
C 1.665 2.914 -3.629
H -1.396 -3.076 -2.101
C -0.420 -1.207 -2.450
F 1.469 2.241 -4.827
C -0.992 -2.042 -0.265
C 1.173 2.121 -2.433

Rotational constants (GHz): 0.977, 0.227, 0.188

O=C(CF)Nc1cccc(C(=O)O)c1, C9H8FNO3

22
C9H8FNO3
H 1.960 1.152 -0.860
C -1.232 1.026 1.310
H -1.478 -0.966 0.594
H -0.033 -1.968 -0.876
C -0.859 -0.079 0.557
O -3.167 -0.071 2.168
H 2.622 -3.280 -2.116
H 1.292 3.112 0.482
H -0.756 3.041 1.881
F 0.627 -3.566 -2.031
C 1.070 1.121 -0.254
N 0.604 -1.193 -0.963
O 2.561 -0.620 -2.024
C 0.290 -0.037 -0.227
C 1.668 -1.406 -1.775
H -3.561 1.839 3.303
O -2.746 2.027 2.821
C -0.460 2.187 1.292
C 1.703 -2.781 -2.414
C -2.468 0.909 2.122
H 1.680 -2.664 -3.495
C 0.684 2.219 0.507

Rotational constants (GHz): 1.431, 0.333, 0.271

O=C(CF)Nc1cccc(C2CC2)c1, C11H12FNO

26
C11H12FNO
O -3.223 0.489 2.361
C -4.424 1.569 0.646
H 2.614 -1.374 0.892
C -0.534 -0.425 1.745
N -2.182 0.727 0.324
C 3.163 -1.420 -1.849
C 1.627 -0.947 0.775
H 3.345 -1.718 -2.870
H 3.187 -2.223 -1.127
H -2.357 1.105 -0.592
C -0.918 0.145 0.534
H 4.132 0.559 -2.133
H -1.215 -0.438 2.578
C 1.245 -0.377 -0.442
C 3.630 -0.067 -1.412
F -4.267 1.925 -0.686
H 1.051 -1.411 2.781
C 0.745 -0.967 1.844
C 2.156 -0.323 -1.611
C -0.032 0.162 -0.546
C -3.202 0.864 1.205
H -0.345 0.611 -1.482
H -4.599 2.471 1.227
H -5.280 0.904 0.730
H 1.718 0.114 -2.498
H 3.965 0.048 -0.391

Rotational constants (GHz): 1.619, 0.309, 0.265

O=C(CF)Nc1cccc(CO)c1, C9H10FNO2

23
C9H10FNO2
C -2.017 -0.133 -0.182
C 4.052 0.211 -0.465
H -2.577 -2.352 -1.431
C -1.281 0.661 1.969
H 4.575 1.162 -0.531
O -2.778 -1.595 -1.986
C 0.338 0.194 0.265
H 0.845 0.907 2.225
C 2.813 0.397 0.391
C 0.047 0.621 1.561
H -3.336 0.312 1.452
F 3.748 -0.220 -1.748
C -0.692 -0.178 -0.598
H -3.337 0.318 -1.806
H 1.742 -0.180 -1.199
H -1.509 0.984 2.975
O 2.948 0.769 1.540
H -0.465 -0.513 -1.603
H -4.030 -0.727 -0.571
C -2.309 0.285 1.114
N 1.648 0.119 -0.242
H 4.693 -0.530 0.007
C -3.120 -0.513 -1.136

Rotational constants (GHz): 1.391, 0.417, 0.325

O=C(CF)Nc1cccc(Cl)c1, C8H7ClFNO

19
C8H7ClFNO
C 2.659 -1.220 -0.999
C 1.157 0.645 -0.602
H -0.234 -2.291 0.412
N -1.034 0.182 0.423
C -2.925 1.533 1.082
C 0.489 -1.601 -0.000
Cl 2.031 -3.771 -0.373
H -3.601 1.959 0.344
O -0.994 2.458 0.096
C 2.367 0.136 -1.059
H 3.600 -1.612 -1.353
H 0.940 1.698 -0.652
H 3.098 0.817 -1.471
H -1.639 -0.536 0.787
C 0.215 -0.234 -0.068
C 1.704 -2.074 -0.465
F -3.415 0.295 1.468
C -1.538 1.440 0.476
H -2.880 2.178 1.956

Rotational constants (GHz): 1.666, 0.387, 0.314

O=C(CF)Nc1cccc(O)c1, C8H8FNO2

20
C8H8FNO2
O -2.590 0.002 -0.093
H -0.973 -0.762 -1.345
H -3.403 0.413 2.411
H 1.916 0.779 1.420
O 0.857 -1.739 -3.022
C 2.427 -0.890 -1.493
H 3.210 -1.264 -2.134
H 3.736 -0.065 -0.016
C 0.057 -0.613 -1.060
H -0.314 1.026 1.813
H -3.372 1.959 1.531
H -0.092 -1.795 -3.155
N -0.634 0.561 0.979
F -1.938 1.701 2.927
C -2.763 1.162 1.951
C 1.099 -1.079 -1.855
C 2.708 -0.220 -0.310
C -1.979 0.509 0.829
C 0.361 0.058 0.122
C 1.688 0.256 0.501

Rotational constants (GHz): 2.036, 0.503, 0.405